Isomers (computed, isolated molecules, 298.15 K)

**C6H10N2O2 (±0.2 kcal/mol)**

isomer: enthalpy above the lowest of these (kcal/mol)
- C=C/C=N\OC(=O)CCN: 1.2
- C=C/C=N/OC(=O)CCN: 0.0

**C7H13NO (±0.19 kcal/mol)**

- OCC/C=N\CC1CC1: 6.1
- OCC/C=N/CC1CC1: 0.0

**C11H14Si (±0.2 kcal/mol)**

- C=C(C)c1cccc(/C=C\[SiH3])c1: 1.7
- C=C(C)c1cccc(/C=C/[SiH3])c1: 0.0

**C5H8F3N3O2 (±0.6 kcal/mol)**

- NC(=O)CNC(=O)[C@@H](N)C(F)(F)F: 6.3
- NC(=O)[C@@H](N)C(=O)NCC(F)(F)F: 0.0

**C13H23N (±0.2 kcal/mol)**

- C1CC[C@@]23CCC[C@H]2CNCC[C@@H]3C1: 8.1
- C1CC[C@@]23CCC[C@H]2CNCC[C@H]3C1: 2.6
- C1CC[C@@]23CCC[C@@H]2CNCC[C@H]3C1: 1.2
- C1CC[C@@]23CCC[C@@H]2CNCC[C@@H]3C1: 0.0

**C11H11NO3 (±0.7 kcal/mol)**

- O=C(C[N+](=O)[O-])c1cccc(C2CC2)c1: 106.0
- O=C(/C=C/[N+](=O)[O-])CCc1ccccc1: 100.7
- N#C[C@@](O)(C[C@@H]1CO1)Oc1ccccc1: 67.1
- C=C[C@@H](O/C=C/C(=O)O)c1ccncc1: 48.0
- O=C(O)CC(=O)/N=C\Cc1ccccc1: 17.9
- O=C(O)[C@@H]1CC(=O)N(c2ccccc2)C1: 0.0

**C12H20 (±0.2 kcal/mol)**

- C=CC[C@@H]1C[C@@H]1/C=C\C(C)(C)C: 4.5
- C=CC[C@@H]1C[C@H]1/C=C\C(C)(C)C: 3.4
- C=CC[C@@H]1C[C@@H]1/C=C/C(C)(C)C: 0.7
- C=CC[C@@H]1C[C@H]1/C=C/C(C)(C)C: 0.0

**C4H6ClNO (±0.17 kcal/mol)**

- O=CC/N=C\CCl: 2.7
- O=CC/N=C/CCl: 0.0